# Enthalpies of isomers of C7H14N2 (calculated, isolated molecules, 298.15 K, from a machine-learned potential, ±0.4 kcal/mol)

{"isomer": "CC(C)(C)[C@](C)(N)C#N", "relative_enthalpy_kcal_per_mol": 0.0}
{"isomer": "CC[C@](N)(C#N)C(C)C", "relative_enthalpy_kcal_per_mol": 1.4}
{"isomer": "CC(C)C[C@](C)(N)C#N", "relative_enthalpy_kcal_per_mol": 2.3}
{"isomer": "CC(C)[C@H](N)CCC#N", "relative_enthalpy_kcal_per_mol": 2.5}
{"isomer": "CC(C)(C)C[C@H](N)C#N", "relative_enthalpy_kcal_per_mol": 3.7}
{"isomer": "CC(C)/N=C/C=C/CN", "relative_enthalpy_kcal_per_mol": 22.6}
{"isomer": "CC/N=C/C=C/N(C)C", "relative_enthalpy_kcal_per_mol": 29.4}
{"isomer": "C=CCN(C)/C=C/CN", "relative_enthalpy_kcal_per_mol": 40.1}
{"isomer": "CC#C[C@H](N)CN(C)C", "relative_enthalpy_kcal_per_mol": 51.5}
{"isomer": "C#CCC[C@H](N)N(C)C", "relative_enthalpy_kcal_per_mol": 51.8}
{"isomer": "CN(C)C=C=CCCN", "relative_enthalpy_kcal_per_mol": 52.1}
{"isomer": "CN(C)CC=C=CCN", "relative_enthalpy_kcal_per_mol": 53.7}